# Calculated bond dissociation enthalpies of NCCOC(=O)C(O)C(F)(F)F (gas phase, 298.15 K, machine-learned potential, ±0.5 kcal/mol)

| bond | radicals formed | bond dissociation enthalpy (kcal/mol) |
| --- | --- | --- |
| C-F | NCCOC(=O)C(O)[C](F)F + [F] (fluorine atom) | 126.2 |
| O-H | NCCOC(=O)C([O])C(F)(F)F + [H] (hydrogen atom) | 113.0 |
| C-O | NCC[O] + O=[C]C(O)C(F)(F)F | 103.0 |
| N-H | [NH]CCOC(=O)C(O)C(F)(F)F + [H] (hydrogen atom) | 101.2 |
| C-H | NC[CH]OC(=O)C(O)C(F)(F)F + [H] (hydrogen atom) | 99.3 |
| C-O | [CH2]CN + [O]C(=O)C(O)C(F)(F)F | 95.4 |
| C-O | NCCOC(=O)[CH]C(F)(F)F + [OH] (hydroxyl radical) | 94.0 |
| C-H | N[CH]COC(=O)C(O)C(F)(F)F + [H] (hydrogen atom) | 90.6 |
| C-H | NCCOC(=O)[C](O)C(F)(F)F + [H] (hydrogen atom) | 88.0 |
| C-C | NCCO[C]=O + O[CH]C(F)(F)F | 87.6 |
| C-N | [NH2] (amino radical) + [CH2]COC(=O)C(O)C(F)(F)F | 87.4 |
| C-C | [CH2]N + [CH2]OC(=O)C(O)C(F)(F)F | 84.6 |
| C-C | NCCOC(=O)[CH]O + F[C](F)F | 81.2 |